Calculated enthalpies of isomers (isolated molecules, 298.15 K)

C13H17O3P (±0.7 kcal/mol)

isomer: enthalpy above the lowest of these (kcal/mol)
CP(C)CC(=O)OC(=O)CCc1ccccc1: 0.0
COc1ccc(C(=O)/C=C\[C@H](O)P(C)C)cc1: 40.6

C12H13ClOS (±0.2 kcal/mol)

C[S@](=O)[C@@H]1CCC=C1c1ccc(Cl)cc1: 0.0
C[S@](=O)[C@H]1CCC=C1c1ccc(Cl)cc1: 0.1

C15H28N3OPS (±0.3 kcal/mol)

CCO[C@H](CCn1cccn1)[C@]1(C)CC[C@H](S)N1P(C)C: 0.0
CCO[C@H](CCn1cccn1)[C@@]1(C)CC[C@@H](S)N1P(C)C: 0.4
CCO[C@H](CCn1cccn1)[C@]1(C)CC[C@@H](S)N1P(C)C: 1.4
CCO[C@H](CCn1cccn1)[C@@]1(C)CC[C@H](S)N1P(C)C: 3.1

C14H22BrNO (±0.3 kcal/mol)

CC(=O)N[C@]12C[C@H]1[C@H]1CCCC[C@]1(C)[C@@H](Br)C2: 0.0
CC(=O)N[C@]12C[C@H](Br)[C@]3(C)CCCC[C@H]3[C@H]1C2: 1.7
CC(=O)N[C@]12C[C@@H]1[C@H]1CCCC[C@@]1(C)[C@H](Br)C2: 33.6
CC(=O)N[C@]12C[C@@H]1[C@H]1CCCC[C@]1(C)[C@H](Br)C2: 34.4